Reaction thermochemistry, computed (isolated molecules, 298.15 K, ±2 to 5 kJ/mol)

| reaction | ΔH (kJ/mol) | Gibbs energy of reaction (kJ/mol) |
| --- | --- | --- |
| Fc1ccc(-c2cc(-c3ccco3)n[nH]2)cc1 + ClCl (chlorine) → Fc1ccc(-c2cc(-c3ccco3)n[nH]2)c(Cl)c1 + Cl (hydrogen chloride) | -114.9 | -111.2 |
| Fc1ccc(-c2cc(-c3ccco3)n[nH]2)cc1 + ClCl (chlorine) → Fc1ccc(-c2cc(-c3occc3Cl)n[nH]2)cc1 + Cl (hydrogen chloride) | -106.3 | -102.6 |
| Fc1ccc(-c2cc(-c3ccco3)n[nH]2)cc1 + O[N+](=O)[O-] (nitric acid) → O=[N+]([O-])c1ccoc1-c1cc(-c2ccc(F)cc2)[nH]n1 + O (water) | -106.7 | -98.6 |
| Fc1ccc(-c2cc(-c3ccco3)n[nH]2)cc1 + O[N+](=O)[O-] (nitric acid) → O=[N+]([O-])c1c(-c2ccco2)n[nH]c1-c1ccc(F)cc1 + O (water) | -93.9 | -85.3 |
| O=C(O)c1ccncc1O + CN (methylamine) → CNC(=O)c1ccncc1O + O (water) | -32.8 | -31.3 |
| O=C(O)c1ccncc1O + CO (methanol) → COC(=O)c1ccncc1O + O (water) | -22.6 | -17.9 |
| O=C(O)c1ccncc1O + C (methane) → Cc1ccncc1O + O=CO (formic acid) | 50.8 | 38.4 |
| O=C(O)c1ccncc1O + ClCl (chlorine) → O=C(O)c1ccnc(Cl)c1O + Cl (hydrogen chloride) | -120.8 | -118.4 |
| O=C(O)c1ccncc1O → Oc1cccnc1 (3-hydroxypyridine) + O=C=O (carbon dioxide) | -1.7 | -49.4 |
| O=C(O)c1ccncc1O + ClCl (chlorine) → O=C(O)c1c(O)cncc1Cl + Cl (hydrogen chloride) | -95.7 | -93.4 |
| O=C(O)c1ccncc1O + O[N+](=O)[O-] (nitric acid) → O=C(O)c1cc([N+](=O)[O-])ncc1O + O (water) | -118.0 | -112.5 |
| O=C(O)c1ccncc1O + O[N+](=O)[O-] (nitric acid) → O=C(O)c1ccnc([N+](=O)[O-])c1O + O (water) | -99.7 | -93.7 |
| C=CCCCCCN(C)C + O (water) → CN(C)CCCCCCCO | -33.9 | 9.4 |
| C=CCCCCCN(C)C + ClCl (chlorine) → C=CCCCCCN(C)CCl + Cl (hydrogen chloride) | -145.9 | -144.4 |
| C=CCCCCCN(C)C + C (methane) → C=CC (propene) + CCCCCN(C)C | 9.5 | -2.7 |
| C=CCCCCCN(C)C + [H][H] (hydrogen) → CCCCCCCN(C)C | -124.0 | -90.8 |
| C=CCCCCCN(C)C + O (water) → CC(O)CCCCCN(C)C | -57.5 | -4.1 |
| C=CCCCCCN(C)C + Cl (hydrogen chloride) → CC(Cl)CCCCCN(C)C | -77.0 | -32.6 |
| C=CCCCCCN(C)C + C (methane) → C=CCCCC + CCN(C)C | 10.8 | -2.7 |
| C=CCCCCCN(C)C + Br (hydrogen bromide) → CN(C)CCCCCCCBr | -74.2 | -26.0 |
| CCCCC(=O)OC + C (methane) → CCCCC (pentane) + COC=O (methyl formate) | 41.6 | 34.5 |
| CCCCC(=O)OC + O (water) → CCCCC(=O)O + CO (methanol) | 20.1 | 14.7 |
| CCCCC(=O)OC + ClCl (chlorine) → COC(=O)CCC(C)Cl + Cl (hydrogen chloride) | -137.4 | -133.0 |
| CCCCC(=O)OC + ClCl (chlorine) → COC(=O)CCCCCl + Cl (hydrogen chloride) | -122.0 | -118.8 |
| Cc1ccc(O)c(C(C)(Cc2nnsn2)S(C)(=O)=O)c1 + ClCl (chlorine) → Cc1ccc(O)c(C(CCl)(Cc2nnsn2)S(C)(=O)=O)c1 + Cl (hydrogen chloride) | -100.6 | -96.8 |
| Cc1ccc(O)c(C(C)(Cc2nnsn2)S(C)(=O)=O)c1 + O[N+](=O)[O-] (nitric acid) → Cc1ccc(O)c(C(C)(Cc2nnsn2)S(C)(=O)=O)c1[N+](=O)[O-] + O (water) | -84.5 | -72.8 |
| Cc1ccc(O)c(C(C)(Cc2nnsn2)S(C)(=O)=O)c1 + ClCl (chlorine) → Cc1cc(Cl)c(O)c(C(C)(Cc2nnsn2)S(C)(=O)=O)c1 + Cl (hydrogen chloride) | -111.6 | -109.4 |
| Cc1ccc(O)c(C(C)(Cc2nnsn2)S(C)(=O)=O)c1 + C (methane) → CC (ethane) + Cc1ccc(O)c(C(Cc2nnsn2)S(C)(=O)=O)c1 | 2.6 | -4.7 |
| Cc1ccc(O)c(C(C)(Cc2nnsn2)S(C)(=O)=O)c1 + ClCl (chlorine) → Cc1ccc(O)c(C(C)(Cc2nnsn2)S(=O)(=O)CCl)c1 + Cl (hydrogen chloride) | -87.3 | -84.1 |
| Cc1ccc(O)c(C(C)(Cc2nnsn2)S(C)(=O)=O)c1 + ClCl (chlorine) → Cc1ccc(O)c(C(C)(Cc2nnsn2)S(C)(=O)=O)c1Cl + Cl (hydrogen chloride) | -73.5 | -66.0 |
| Cc1ccc(O)c(C(C)(Cc2nnsn2)S(C)(=O)=O)c1 + O[N+](=O)[O-] (nitric acid) → Cc1cc(C(C)(Cc2nnsn2)S(C)(=O)=O)c(O)cc1[N+](=O)[O-] + O (water) | -118.3 | -108.1 |
| CCC(=NCC1CO1)OC + C (methane) → CC1CO1 (methyloxirane) + CCC(=NC)OC | 20.9 | 7.9 |
| CCC(=NCC1CO1)OC + ClCl (chlorine) → CCC(=NCC1(Cl)CO1)OC + Cl (hydrogen chloride) | -135.0 | -131.6 |
| CCC(=NCC1CO1)OC + [H][H] (hydrogen) → CCC(NCC1CO1)OC | -51.2 | -16.2 |
| CCC(=NCC1CO1)OC + C (methane) → CC (ethane) + COC(C)=NCC1CO1 | 7.9 | 3.7 |
| CCC(=NCC1CO1)OC + ClCl (chlorine) → CCC(=NCC1CO1)OCCl + Cl (hydrogen chloride) | -120.1 | -119.3 |
| CCC(=NCC1CO1)OC + O (water) → CCC(=NCC(O)CO)OC | -101.5 | -57.7 |